Effects of one substituent (computed, gas phase, 298.15 K, from a machine-learned potential, ±2 kJ/mol):

**Bond dissociation enthalpy**

substituent	molecule	product	bond dissociation enthalpy (kJ/mol)
nitro	O=C(OCO)C(O)[N+](=O)[O-]	O=C([CH][N+](=O)[O-])OCO + [OH]	404
dimethylamino	CN(C)C(O)C(=O)OCO	CN(C)[CH]C(=O)OCO + [OH]	334
mercapto	O=C(OCO)C(O)S	O=C([CH]S)OCO + [OH]	332
cyano	N#CC(O)C(=O)OCO	N#C[CH]C(=O)OCO + [OH]	344
hydroxymethyl	O=C(OCO)C(O)CO	O=C([CH]CO)OCO + [OH]	380
hydroxy	O=C(OCO)C(O)O	O=C([CH]O)OCO + [OH]	349
cyclopropyl	O=C(OCO)C(O)C1CC1	O=C([CH]C1CC1)OCO + [OH]	360
vinyl	C=CC(O)C(=O)OCO	C=C[CH]C(=O)OCO + [OH]	321
benzyl	O=C(OCO)C(O)Cc1ccccc1	O=C([CH]Cc1ccccc1)OCO + [OH]	380
chloro	O=C(OCO)C(O)Cl	O=C([CH]Cl)OCO + [OH]	378
tert-butyl	CC(C)(C)C(O)C(=O)OCO	CC(C)(C)[CH]C(=O)OCO + [OH]	376
carboxy	O=C(O)C(O)C(=O)OCO	O=C(O)[CH]C(=O)OCO + [OH]	360

substituent	molecule	product	bond dissociation enthalpy (kJ/mol)
aminomethyl	CN(C)CNC(=O)OCCN	CN(C)CN[C]=O + NCC[O]	414
dimethylamino	CN(C)CNC(=O)OCN(C)C	CN(C)CN[C]=O + CN(C)C[O]	413
chloro	CN(C)CNC(=O)OCCl	CN(C)CN[C]=O + [O]CCl	402
carbamoyl	CN(C)CNC(=O)OCC(N)=O	CN(C)CN[C]=O + NC(=O)C[O]	409
hydroxymethyl	CN(C)CNC(=O)OCCO	CN(C)CN[C]=O + [O]CCO	420
phenyl	CN(C)CNC(=O)OCc1ccccc1	CN(C)CN[C]=O + [O]Cc1ccccc1	417
bromo	CN(C)CNC(=O)OCBr	CN(C)CN[C]=O + [O]CBr	402
vinyl	C=CCOC(=O)NCN(C)C	C=CC[O] + CN(C)CN[C]=O	414
acetyl	CC(=O)COC(=O)NCN(C)C	CC(=O)C[O] + CN(C)CN[C]=O	413
acetamido	CC(=O)NCOC(=O)NCN(C)C	CC(=O)NC[O] + CN(C)CN[C]=O	422
cyano	CN(C)CNC(=O)OCC#N	CN(C)CN[C]=O + N#CC[O]	418
fluoro	CN(C)CNC(=O)OCF	CN(C)CN[C]=O + [O]CF	396

**Deprotonation enthalpy**

substituent	molecule	product	deprotonation enthalpy (kJ/mol)
tert-butyl	CC(C)(C)CCCCS(C)(=O)=O	CC(C)(C)CCC[CH-]S(C)(=O)=O	1536
H	CCCCS(C)(=O)=O	CCC[CH-]S(C)(=O)=O	1543
carboxy	CS(=O)(=O)CCCCC(=O)O	CS(=O)(=O)[CH-]CCCC(=O)O	1521
ethyl	CCCCCCS(C)(=O)=O	CCCCC[CH-]S(C)(=O)=O	1541
methylthio	CSCCCCS(C)(=O)=O	CSCCC[CH-]S(C)(=O)=O	1529
hydroxymethyl	CS(=O)(=O)CCCCCO	CS(=O)(=O)[CH-]CCCCO	1508
vinyl	C=CCCCCS(C)(=O)=O	C=CCCC[CH-]S(C)(=O)=O	1532
phenyl	CS(=O)(=O)CCCCc1ccccc1	CS(=O)(=O)[CH-]CCCc1ccccc1	1523
methoxy	COCCCCS(C)(=O)=O	COCCC[CH-]S(C)(=O)=O	1536
cyano	CS(=O)(=O)CCCCC#N	CS(=O)(=O)[CH-]CCCC#N	1498
amino	CS(=O)(=O)CCCCN	CS(=O)(=O)[CH-]CCCN	1522
nitro	CS(=O)(=O)CCCC[N+](=O)[O-]	CS(=O)(=O)[CH-]CCC[N+](=O)[O-]	1498